# Computed bond lengths and angles (gas phase, atoms numbered as in the SMILES, hydrogens last)

## COCC1=CCC[C@H]1CN

bond: length (Å)
- C1-O2: 1.408
- O2-C3: 1.420
- C3-C4: 1.490
- C4=C5: 1.335
- C5-C6: 1.502
- C6-C7: 1.539
- C7-C8: 1.539
- C8-C9: 1.528
- C9-N10: 1.459
- C8-C4: 1.515

angle: value (degrees)
- C1-O2-C3: 111.3
- O2-C3-C4: 110.0
- C3-C4-C5: 124.8
- C3-C4-C8: 123.6
- C5-C4-C8: 111.4
- C4-C5-C6: 112.4
- C5-C6-C7: 102.8
- C6-C7-C8: 106.1
- C7-C8-C9: 113.3
- C7-C8-C4: 102.7
- C9-C8-C4: 115.5
- C8-C9-N10: 111.4

## COCC1=CCC[C@H]1OC(C)=O

bond: length (Å)
- C1-O2: 1.410
- O2-C3: 1.420
- C3-C4: 1.497
- C4=C5: 1.336
- C5-C6: 1.504
- C6-C7: 1.538
- C7-C8: 1.527
- C8-O9: 1.438
- O9-C10: 1.350
- C10-C11: 1.497
- C10=O12: 1.204
- C8-C4: 1.511

angle: value (degrees)
- C1-O2-C3: 112.5
- O2-C3-C4: 113.3
- C3-C4-C5: 126.5
- C3-C4-C8: 123.4
- C5-C4-C8: 110.0
- C4-C5-C6: 112.5
- C5-C6-C7: 102.5
- C6-C7-C8: 104.8
- C7-C8-O9: 109.0
- C7-C8-C4: 103.7
- O9-C8-C4: 112.8
- C8-O9-C10: 115.7
- O9-C10-C11: 110.7
- O9-C10-O12: 123.8

## COCC1=CCC[C@H]1c1ccc(C(F)(F)F)cc1

bond: length (Å)
- C1-O2: 1.409
- O2-C3: 1.415
- C3-C4: 1.488
- C4=C5: 1.334
- C5-C6: 1.504
- C6-C7: 1.539
- C7-C8: 1.544
- C8-C9: 1.507
- C9:C10: 1.393
- C10:C11: 1.389
- C11:C12: 1.390
- C12-C13: 1.498
- C13-F14: 1.338
- C13-F15: 1.339
- C13-F16: 1.342
- C12:C17: 1.391
- C17:C18: 1.388
- C8-C4: 1.516
- C18:C9: 1.396

angle: value (degrees)
- C1-O2-C3: 111.4
- O2-C3-C4: 108.1
- C3-C4-C5: 127.4
- C3-C4-C8: 121.0
- C5-C4-C8: 111.5
- C4-C5-C6: 112.1
- C5-C6-C7: 102.8
- C6-C7-C8: 105.6
- C7-C8-C9: 114.6
- C7-C8-C4: 102.4
- C9-C8-C4: 113.5
- C8-C9-C10: 120.9
- C8-C9-C18: 120.6
- C10-C9-C18: 118.5

## COCC1=CCC[C@H]1c1cccs1

bond: length (Å)
- C1-O2: 1.410
- O2-C3: 1.418
- C3-C4: 1.493
- C4=C5: 1.335
- C5-C6: 1.504
- C6-C7: 1.540
- C7-C8: 1.548
- C8-C9: 1.501
- C9:C10: 1.367
- C10:C11: 1.423
- C11:C12: 1.364
- C12:S13: 1.714
- C8-C4: 1.515
- S13:C9: 1.726

angle: value (degrees)
- C1-O2-C3: 112.0
- O2-C3-C4: 112.6
- C3-C4-C5: 127.4
- C3-C4-C8: 121.0
- C5-C4-C8: 111.5
- C4-C5-C6: 112.4
- C5-C6-C7: 102.6
- C6-C7-C8: 105.7
- C7-C8-C9: 114.2
- C7-C8-C4: 102.4
- C9-C8-C4: 111.5
- C8-C9-C10: 128.1
- C8-C9-S13: 121.3
- C10-C9-S13: 110.5

## COC[C@H]1C=CCC1

bond: length (Å)
- C1-O2: 1.407
- O2-C3: 1.410
- C3-C4: 1.513
- C4-C5: 1.507
- C5=C6: 1.334
- C6-C7: 1.506
- C7-C8: 1.539
- C8-C4: 1.540

angle: value (degrees)
- C1-O2-C3: 111.6
- O2-C3-C4: 108.9
- C3-C4-C5: 113.7
- C3-C4-C8: 112.4
- C5-C4-C8: 102.7
- C4-C5-C6: 111.9
- C5-C6-C7: 111.8
- C6-C7-C8: 102.7
- C7-C8-C4: 105.6

## COC[C@H]1CCC=C1C(=O)OC

bond: length (Å)
- C1-O2: 1.407
- O2-C3: 1.413
- C3-C4: 1.520
- C4-C5: 1.544
- C5-C6: 1.540
- C6-C7: 1.500
- C7=C8: 1.337
- C8-C9: 1.470
- C9=O10: 1.210
- C9-O11: 1.345
- O11-C12: 1.430
- C8-C4: 1.509

angle: value (degrees)
- C1-O2-C3: 111.5
- O2-C3-C4: 108.9
- C3-C4-C5: 113.0
- C3-C4-C8: 112.1
- C5-C4-C8: 102.3
- C4-C5-C6: 105.9
- C5-C6-C7: 103.1
- C6-C7-C8: 111.6
- C7-C8-C9: 126.3
- C7-C8-C4: 112.3
- C9-C8-C4: 121.4
- C8-C9-O10: 123.9
- C8-C9-O11: 113.1
- O10-C9-O11: 123.1